## Bonds broken and formed, calculated (gas phase, 298.15 K, bond dissociation enthalpies in kJ/mol, ±2 kJ/mol)

CC(=O)CCC(O)CO + C (methane) → CCCC(O)CO + CC=O (acetaldehyde)
Broken: C-C in CC(=O)CCC(O)CO 358.2, C-H in C (methane) 438.0
Formed: C-C in CCCC(O)CO 371.9, C-H in CC=O (acetaldehyde) 372.9
ΔH = 796.2 - 744.8 = 51.4 kJ/mol

O=C(O)C=CCCO + Cl (hydrogen chloride) → O=C(O)C=CCCCl + O (water)
Broken: C-O in O=C(O)C=CCCO 397.5, Cl-H in Cl (hydrogen chloride) 431.1
Formed: C-Cl in O=C(O)C=CCCCl 353.3, O-H in O (water) 496.4
ΔH = 828.6 - 849.7 = -21.1 kJ/mol

CC(CCO)C(F)(F)F + C (methane) → CCO (ethanol) + CC(C)C(F)(F)F
Broken: C-C in CC(CCO)C(F)(F)F 365.5, C-H in C (methane) 438.0
Formed: C-C in CCO (ethanol) 363.9, C-H in CC(C)C(F)(F)F 430.7
ΔH = 803.5 - 794.6 = 8.9 kJ/mol

O=[N+]([O-])N1C=CCC1 + OO (hydrogen peroxide) → O=[N+]([O-])N1CCC=C1O + O (water)
Broken: C-H in O=[N+]([O-])N1C=CCC1 497.4, O-O in OO (hydrogen peroxide) 209.5
Formed: C-O in O=[N+]([O-])N1CCC=C1O 498.2, H-O in O (water) 496.4
ΔH = 706.9 - 994.6 = -287.7 kJ/mol

CSc1cc(NC(C)=O)c(C=O)o1 + CCl (chloromethane) → C (methane) + CSc1cc(NC(=O)CCl)c(C=O)o1
Broken: H-C in CSc1cc(NC(C)=O)c(C=O)o1 409.4, C-Cl in CCl (chloromethane) 349.7
Formed: H-C in C (methane) 438.0, C-Cl in CSc1cc(NC(=O)CCl)c(C=O)o1 325.7
ΔH = 759.1 - 763.7 = -4.6 kJ/mol